Computed bond lengths and angles (isolated molecules, atoms numbered as in the SMILES, hydrogens last):

**CS[C@@H](C=O)/C=C\c1cccs1**

| bond | length (Å) |
| --- | --- |
| C1-S2 | 1.801 |
| S2-C3 | 1.836 |
| C3-C4 | 1.510 |
| C4=O5 | 1.208 |
| C3-C6 | 1.487 |
| C6=C7 | 1.342 |
| C7-C8 | 1.457 |
| C8:C9 | 1.375 |
| C9:C10 | 1.419 |
| C10:C11 | 1.367 |
| C11:S12 | 1.708 |
| S12:C8 | 1.726 |

| angle | value (degrees) |
| --- | --- |
| C1-S2-C3 | 100.1 |
| S2-C3-C4 | 102.5 |
| S2-C3-C6 | 115.1 |
| C4-C3-C6 | 113.4 |
| C3-C4-O5 | 123.9 |
| C3-C6-C7 | 125.9 |
| C6-C7-C8 | 127.0 |
| C7-C8-C9 | 130.7 |
| C7-C8-S12 | 118.9 |
| C9-C8-S12 | 110.4 |
| C8-C9-C10 | 113.0 |
| C9-C10-C11 | 112.6 |
| C10-C11-S12 | 111.6 |
| C11-S12-C8 | 92.5 |

**CS/C=C/[C@@H](Br)C=O**

| bond | length (Å) |
| --- | --- |
| C1-S2 | 1.802 |
| S2-C3 | 1.741 |
| C3=C4 | 1.338 |
| C4-C5 | 1.481 |
| C5-Br6 | 1.972 |
| C5-C7 | 1.511 |
| C7=O8 | 1.203 |

| angle | value (degrees) |
| --- | --- |
| C1-S2-C3 | 99.8 |
| S2-C3-C4 | 123.5 |
| C3-C4-C5 | 121.7 |
| C4-C5-Br6 | 110.1 |
| C4-C5-C7 | 112.6 |
| Br6-C5-C7 | 104.5 |
| C5-C7-O8 | 122.8 |